# Computed bond lengths and angles of CS[C@@]1(C)CCC[C@H]2c3cnnc(F)c3CN[C@H]21 (gas phase, atoms numbered as in the SMILES, hydrogens last)

bond: length (Å)
C1-S2: 1.802
S2-C3: 1.832
C3-C4: 1.527
C3-C5: 1.535
C5-C6: 1.526
C6-C7: 1.523
C7-C8: 1.534
C8-C9: 1.503
C9:C10: 1.404
C10:N11: 1.322
N11:N12: 1.343
N12:C13: 1.303
C13-F14: 1.334
C13:C15: 1.397
C15-C16: 1.499
C16-N17: 1.452
N17-C18: 1.456
C18-C3: 1.539
C18-C8: 1.538
C15:C9: 1.377

angle: value (degrees)
C1-S2-C3: 102.7
S2-C3-C4: 109.2
S2-C3-C5: 104.4
S2-C3-C18: 111.3
C4-C3-C5: 111.0
C4-C3-C18: 110.2
C5-C3-C18: 110.7
C3-C5-C6: 112.0
C5-C6-C7: 110.8
C6-C7-C8: 111.4
C7-C8-C9: 110.5
C7-C8-C18: 111.4
C9-C8-C18: 108.8
C8-C9-C10: 122.0